Calculated positions (Å) and forces (eV/Å, ±0.009), a distorted molecule. Atoms in the order of the SMILES, hydrogens last

## C=C(C)CO/C=C/OC(F)(F)F

Energy above the relaxed shape: 6.085 eV

21
positions, forces
C -1.601 0.532 -1.809 1.268 2.617 5.413
C -1.144 1.353 -0.816 -4.311 -6.946 2.547
C -0.462 2.479 -0.880 8.029 4.762 -4.415
C -1.400 0.976 0.778 1.484 -9.432 -8.748
O -0.310 0.891 1.456 -0.361 6.929 5.571
C 0.706 0.206 1.303 5.302 -1.841 2.399
C 0.751 -0.762 0.472 1.677 -6.349 -5.410
O 2.108 -1.704 0.336 -1.749 6.862 -0.678
C 1.959 -2.931 0.573 -2.129 1.824 6.397
F 1.531 -3.023 2.006 -1.239 -0.226 -1.509
F 1.111 -3.480 -0.165 -2.119 -2.685 -1.738
F 3.049 -3.495 0.735 4.296 -2.875 -1.658
H -1.401 0.700 -2.758 0.591 0.770 -4.324
H -2.084 -0.277 -1.443 -1.517 -2.689 0.361
H 0.766 2.323 -0.570 -3.178 0.338 -0.677
H -0.415 2.726 -2.016 0.342 0.291 1.742
H -0.745 3.341 -0.373 -0.842 1.286 1.148
H -2.182 1.500 0.982 -4.185 3.403 2.987
H -1.589 -0.273 0.675 -1.272 2.879 0.122
H 1.562 0.297 2.064 -1.515 0.254 -1.222
H 0.038 -1.102 -0.365 1.427 0.828 1.696